Isomers (computed, isolated molecules, 298.15 K)

**C15H19NO2S (±0.8 kcal/mol)**

isomer: ΔH relative to the lowest isomer listed (kcal/mol)
- CC(C)c1cc(CN)c2cccc(S(C)(=O)=O)c2c1: 9.4
- COC(=O)[C@@]12C[C@H](CSc3ccccc3)CC[C@@H]1N2: 23.0
- O=C(Oc1ccncc1)[C@@]12CCCC[C@H]1CSCC2: 0.0

**C19H35FN2O (±0.3 kcal/mol)**

- CN(C)[C@@]1(CC[C@@H](F)C2CCC2)CCCN[C@H]1COC1CCC1: 0.0
- CN(C)[C@@]1(CC[C@@H](F)C2CCC2)CCCN[C@@H]1COC1CCC1: 1.6
- CN(C)[C@@]1(CC[C@H](F)C2CCC2)CCCN[C@@H]1COC1CCC1: 1.8
- CN(C)[C@@]1(CC[C@H](F)C2CCC2)CCCN[C@H]1COC1CCC1: 0.2

**C6H8N2O2S (±0.2 kcal/mol)**

- CS/C=N/OC(=O)CCC#N: 0.0
- CS/C=N\OC(=O)CCC#N: 0.5

**C4H6N4O3S (±0.5 kcal/mol)**

- O=C(O)N(CO)Cc1nnsn1: 0.0
- CS(=O)(=O)c1ncn(C(N)=O)n1: 0.7

**C8H13NO3 (±0.2 kcal/mol)**

- CC(=O)C/C=C(/O)CNC(C)=O: 0.0
- CC(=O)C/C=C(\O)CNC(C)=O: 0.5

**C10H15FN8 (±0.3 kcal/mol)**

- CN[C@@H](F)[C@H](CCNc1ncn[nH]1)c1nccnn1: 1.2
- CN[C@@H](F)[C@@H](CCNc1ncn[nH]1)c1nccnn1: 0.0